Reaction energies, calculated (isolated molecules, 298.15 K, ±3 kJ/mol)

reaction: ΔH (kJ/mol)
- C=Cc1oc(C(=O)OC)cc1O + C = C=Cc1oc(C)cc1O + COC=O: 26.1
- C=Cc1oc(C(=O)OC)cc1O + C = C=C + COC(=O)c1cc(O)c(C)o1: 32.4
- C=Cc1oc(C(=O)OC)cc1O + O = COC(=O)c1cc(O)c(CCO)o1: -39.0
- C=Cc1oc(C(=O)OC)cc1O + BrBr = COC(=O)c1cc(O)c(C(Br)CBr)o1: -103.2
- CC(=O)CNc1cccc(CN)c1 + CN = CN=C(C)CNc1cccc(CN)c1 + O: -5.6
- CC(=O)CNc1cccc(CN)c1 + O = CC(O)(O)CNc1cccc(CN)c1: -29.0
- CC(=O)CNc1cccc(CN)c1 + ClCl = NCc1cccc(NCC(=O)CCl)c1 + Cl: -102.9
- CC(=O)CNc1cccc(CN)c1 + C = CC + NCc1cccc(NCC=O)c1: 42.7